Relaxed molecules: computed positions (Å); atoms in no particular order

atom  x (Å)   y (Å)   z (Å)
H1    0.240   1.576   -0.771
C2    -0.191  1.343   1.297
H3    0.250   -0.609  1.977
H4    -1.183  -1.035  0.030
H5    -1.460  1.471   -0.407
C6    -0.467  -0.415  -0.493
H7    -0.635  -1.736  -2.274
H8    -0.266  2.385   1.587
C9    0.153   0.441   2.215
C10   -0.486  1.047   -0.146
C11   0.842   -1.071  -0.781
Cl12  1.132   -2.701  -0.201
H13   0.110   -0.106  -2.630
C14   -0.132  -0.860  -1.895
H15   0.353   0.739   3.233
H16   1.737   -0.469  -0.742

Bonds of each atom but hydrogen, with their lengths:
C2: H8 1.084, C9 1.332, C10 1.502
C6: H4 1.082, C10 1.503, C11 1.492, C14 1.509
C9: C2 1.332, H3 1.081, H15 1.079
C10: H1 1.094, C2 1.502, H5 1.094, C6 1.503
C11: C6 1.492, Cl12 1.754, C14 1.495, H16 1.079
Cl12: C11 1.754
C14: C6 1.509, H7 1.079, C11 1.495, H13 1.080

Double bond: C2=C9

SMILES: C=CC[C@H]1C[C@@H]1Cl

Atoms in the order of the SMILES: C9, C2, C10, C6, C14, C11, Cl12


atom  x (Å)   y (Å)   z (Å)
C1    1.453   0.944   -0.330
C2    2.473   1.786   0.323
C3    -2.271  -1.989  0.202
H4    -1.473  -0.754  1.690
H5    1.685   0.492   -1.281
N6    -3.125  -2.585  -0.299
H7    -1.173  -1.074  -1.895
Br8   4.127   1.875   -0.712
H9    -0.303  -1.811  0.884
O10   -0.430  -0.604  -1.508
C11   -1.176  -1.179  0.732
O12   2.377   2.367   1.353
C13   0.278   0.771   0.277
C14   -0.828  -0.066  -0.273
H15   0.097   1.253   1.231
H16   -1.712  0.572   -0.394

Bonds of each atom but hydrogen, with their lengths:
C1: C2 1.475, H5 1.078, C13 1.334
C2: C1 1.475, Br8 1.953, O12 1.186
C3: N6 1.156, C11 1.462
N6: C3 1.156
Br8: C2 1.953
O10: H7 0.961, C14 1.405
C11: C3 1.462, H4 1.089, H9 1.088, C14 1.539
O12: C2 1.186
C13: C1 1.334, C14 1.492, H15 1.084
C14: O10 1.405, C11 1.539, C13 1.492, H16 1.097

Double bonds: C1=C13, C2=O12
Triple bond: C3#N6

SMILES: N#CC[C@H](O)/C=C/C(=O)Br

Atoms in the order of the SMILES: N6, C3, C11, C14, O10, C13, C1, C2, O12, Br8


atom  x (Å)   y (Å)   z (Å)
H1    2.112   -1.222  0.733
C2    0.724   2.349   -0.459
H3    0.894   1.006   2.417
C4    -2.528  -2.174  -1.125
H5    2.101   -0.178  2.931
C6    0.133   1.051   -0.708
O7    0.008   -2.388  0.199
C8    -0.208  -1.352  -0.414
C9    0.268   3.460   -1.055
H10   0.713   4.425   -0.865
C11   -1.290  -1.419  -1.501
O12   0.162   -0.852  2.655
H13   -3.209  -2.204  -1.970
H14   -0.564  3.419   -1.745
H15   1.555   2.418   0.229
H16   2.456   0.491   0.590
H17   -0.695  1.037   -1.404
H18   -2.256  -3.178  -0.808
O19   -1.092  -0.944  -2.596
C20   0.537   -0.111  -0.148
H21   -3.004  -1.689  -0.270
H22   0.270   -1.699  2.212
C23   1.674   -0.229  0.829
C24   1.239   -0.019  2.277

Bonds of each atom but hydrogen, with their lengths:
C2: C6 1.448, C9 1.341, H15 1.081
C4: C11 1.498, H13 1.086, H18 1.087, H21 1.092
C6: C2 1.448, H17 1.082, C20 1.352
O7: C8 1.223
C8: O7 1.223, C11 1.535, C20 1.472
C9: C2 1.341, H10 1.080, H14 1.082
C11: C4 1.498, C8 1.535, O19 1.210
O12: H22 0.962, C24 1.413
O19: C11 1.210
C20: C6 1.352, C8 1.472, C23 1.504
C23: H1 1.090, H16 1.090, C20 1.504, C24 1.526
C24: H3 1.091, H5 1.094, O12 1.413, C23 1.526

Double bonds: C2=C9, C6=C20, O7=C8, C11=O19

SMILES: C=C/C=C(\CCO)C(=O)C(C)=O

Atoms in the order of the SMILES: C9, C2, C6, C20, C23, C24, O12, C8, O7, C11, C4, O19


atom  x (Å)   y (Å)   z (Å)
H1    -0.045  0.195   -0.946
O2    -2.346  -0.082  -0.183
C3    -0.889  0.227   1.718
H4    2.829   -1.111  -3.096
H5    2.668   0.505   -2.378
H6    0.964   -0.850  1.740
C7    2.172   -0.450  -2.537
H8    -3.805  1.233   0.953
H9    -0.492  1.217   1.941
O10   -3.040  1.171   1.537
S11   1.850   -1.255  -0.963
C12   -2.138  0.399   0.902
C13   0.150   -0.652  1.042
Br14  1.629   1.650   0.150
H15   -0.303  -1.609  0.777
H16   1.248   -0.309  -3.092
C17   0.732   -0.073  -0.237
H18   -1.185  -0.207  2.675

Bonds of each atom but hydrogen, with their lengths:
O2: C12 1.205
C3: H9 1.090, C12 1.502, C13 1.520, H18 1.092
C7: H4 1.087, H5 1.088, S11 1.797, H16 1.087
O10: H8 0.964, C12 1.346
S11: C7 1.797, C17 1.782
C12: O2 1.205, C3 1.502, O10 1.346
C13: C3 1.520, H6 1.090, H15 1.091, C17 1.520
Br14: C17 1.981
C17: H1 1.085, S11 1.782, C13 1.520, Br14 1.981

Double bond: O2=C12

SMILES: CS[C@H](Br)CCC(=O)O

Atoms in the order of the SMILES: C7, S11, C17, Br14, C13, C3, C12, O2, O10


atom  x (Å)   y (Å)   z (Å)
O1    1.195   1.663   0.493
C2    -1.018  -2.455  1.048
C3    -0.082  0.496   -0.904
C4    -0.513  -1.404  0.744
H5    -1.457  -3.380  1.330
C6    0.060   -0.163  0.349
Cl7   0.980   2.925   -1.747
H8    -0.633  0.184   -1.770
C9    0.651   1.618   -0.729
N10   0.815   0.518   1.187

Bonds of each atom but hydrogen, with their lengths:
O1: C9 1.338, N10 1.392
C2: C4 1.205, H5 1.062
C3: C6 1.423, H8 1.073, C9 1.352
C4: C2 1.205, C6 1.423
C6: C3 1.423, C4 1.423, N10 1.318
Cl7: C9 1.689
C9: O1 1.338, C3 1.352, Cl7 1.689
N10: O1 1.392, C6 1.318

Triple bond: C2#C4
Aromatic bonds: O1:C9, O1:N10, C3:C6, C3:C9, C6:N10

SMILES: C#Cc1cc(Cl)on1

Atoms in the order of the SMILES: C2, C4, C6, C3, C9, Cl7, O1, N10


atom  x (Å)   y (Å)   z (Å)
H1    2.588   -2.044  0.611
N2    3.905   -0.437  3.261
C3    -2.835  -0.430  -3.524
C4    1.756   0.480   2.681
C5    -1.941  0.712   -1.496
O6    -2.997  -1.465  -2.934
C7    1.603   -0.417  1.622
O8    -3.098  -0.292  -4.840
H9    -3.158  1.585   -3.036
C10   -2.344  0.863   -2.926
C11   -0.732  1.037   -1.038
C12   0.413   -0.431  0.748
C13   2.906   0.430   3.456
H14   -3.412  -1.153  -5.144
H15   0.164   1.745   0.811
H16   0.994   1.212   2.912
H17   0.424   -1.188  -0.025
H18   3.033   1.120   4.280
C19   3.754   -1.293  2.247
H20   0.002   1.442   -1.728
H21   -1.523  1.233   -3.540
C22   2.642   -1.322  1.414
H23   -1.007  0.184   2.338
C24   -0.952  -0.085  1.293
H25   -2.686  0.307   -0.824
H26   4.564   -1.993  2.093
H27   -1.783  -0.666  0.924
C28   -0.279  0.866   0.360

Bonds of each atom but hydrogen, with their lengths:
N2: C13 1.337, C19 1.336
C3: O6 1.202, O8 1.349, C10 1.507
C4: C7 1.396, C13 1.388, H16 1.082
C5: C10 1.493, C11 1.333, H25 1.082
O6: C3 1.202
C7: C4 1.396, C12 1.477, C22 1.393
O8: C3 1.349, H14 0.966
C10: C3 1.507, C5 1.493, H9 1.094, H21 1.090
C11: C5 1.333, H20 1.086, C28 1.479
C12: C7 1.477, H17 1.082, C24 1.510, C28 1.520
C13: N2 1.337, C4 1.388, H18 1.082
C19: N2 1.336, C22 1.390, H26 1.082
C22: H1 1.081, C7 1.393, C19 1.390
C24: C12 1.510, H23 1.080, H27 1.079, C28 1.493
C28: C11 1.479, C12 1.520, H15 1.083, C24 1.493

Double bonds: C3=O6, C5=C11
Aromatic bonds: N2:C13, N2:C19, C4:C7, C4:C13, C7:C22, C19:C22

SMILES: O=C(O)C/C=C/[C@H]1C[C@@H]1c1ccncc1

Atoms in the order of the SMILES: O6, C3, O8, C10, C5, C11, C28, C24, C12, C7, C4, C13, N2, C19, C22